# Conformers, calculated (isolated molecules, atoms numbered as in the SMILES, hydrogens last, ±0.1 kcal/mol)

## O=CN1CS[C@H](C(=O)Nc2ccn[nH]2)[C@@H]1O[C@@H]1CCCNC1

conformer	shape	energy above the lowest (kcal/mol)
1	O1-C2-N3-C4 -13°; S5-C6-C7-O8 147°; C6-C7-N9-C10 -172°; C7-N9-C10-C11 176°; C6-C15-O16-C17 107°; O16 on C17 equatorial; hydrogen bond N14-H···O8 2.09 Å	0.00
2	O1-C2-N3-C4 -15°; S5-C6-C7-O8 146°; C6-C7-N9-C10 -173°; C7-N9-C10-C11 178°; C6-C15-O16-C17 138°; O16 on C17 equatorial; hydrogen bond N14-H···O8 2.09 Å	0.25
3	O1-C2-N3-C4 10°; S5-C6-C7-O8 86°; C6-C7-N9-C10 180°; C7-N9-C10-C11 174°; C6-C15-O16-C17 68°; O16 on C17 equatorial; hydrogen bond N9-H···O16 2.12 Å; hydrogen bond N14-H···O8 2.09 Å	2.15
4	O1-C2-N3-C4 -163°; S5-C6-C7-O8 79°; C6-C7-N9-C10 179°; C7-N9-C10-C11 173°; C6-C15-O16-C17 84°; O16 on C17 equatorial; hydrogen bond N9-H···O16 1.91 Å; hydrogen bond N14-H···O8 2.08 Å	2.31
5	O1-C2-N3-C4 -16°; S5-C6-C7-O8 50°; C6-C7-N9-C10 -178°; C7-N9-C10-C11 179°; C6-C15-O16-C17 140°; O16 on C17 equatorial; hydrogen bond N9-H···O16 1.88 Å; hydrogen bond N14-H···O8 2.08 Å	4.07

## COC(=O)[C@H]1[C@@H](CCO)[C@H](/C=N/[C@H]2Cc3cnoc3C2)CC[C@H]1F

conformer	shape	energy above the lowest (kcal/mol)
1	C1-O2-C3-O4 0°; O2-C3-C5-C6 -172°; C5-C6-C7-C8 -139°; C6-C7-C8-O9 60°; C7-C8-O9-H34 20°; C3 on C5 equatorial; C7 on C6 axial; C11 on C10 axial; F24 on C23 axial; hydrogen bond O9-H···O4 2.05 Å	0.00
2	C1-O2-C3-O4 -2°; O2-C3-C5-C6 136°; C5-C6-C7-C8 62°; C6-C7-C8-O9 58°; C7-C8-O9-H34 -87°; C3 on C5 axial; C7 on C6 equatorial; C11 on C10 equatorial; F24 on C23 equatorial; hydrogen bond O9-H···O4 2.06 Å	1.11
3	C1-O2-C3-O4 -1°; O2-C3-C5-C6 113°; C5-C6-C7-C8 -62°; C6-C7-C8-O9 -172°; C7-C8-O9-H34 -68°; C3 on C5 axial; C7 on C6 equatorial; C11 on C10 equatorial; F24 on C23 equatorial	1.93
4	C1-O2-C3-O4 2°; O2-C3-C5-C6 -67°; C5-C6-C7-C8 -55°; C6-C7-C8-O9 -170°; C7-C8-O9-H34 -168°; C3 on C5 axial; C7 on C6 equatorial; C11 on C10 equatorial; F24 on C23 equatorial	3.65
5	C1-O2-C3-O4 -1°; O2-C3-C5-C6 115°; C5-C6-C7-C8 -60°; C6-C7-C8-O9 -56°; C7-C8-O9-H34 -177°; C3 on C5 axial; C7 on C6 equatorial; C11 on C10 equatorial; F24 on C23 equatorial	4.03

## C=C(C)[C@H]1C=CCOO1

conformer	shape	energy above the lowest (kcal/mol)
1	C1-C2-C4-C5 115°	0.00
2	C1-C2-C4-C5 -3°	0.21
3	C1-C2-C4-C5 -12°	0.75
4	C1-C2-C4-C5 -127°	1.16

19
C=C(C)[C@H]1C=CCOO1 conformer 1, 0.00 kcal/mol
C -1.057 -1.845 -1.691
C -0.604 -1.229 -0.598
C -0.936 -1.677 0.793
C 0.254 0.002 -0.735
C -0.433 1.222 -0.184
C 0.205 2.039 0.649
C 1.652 1.808 0.952
O 2.232 0.947 -0.011
O 1.438 -0.269 0.014
H -1.712 -2.702 -1.618
H -0.785 -1.506 -2.681
H -1.630 -2.514 0.771
H -1.383 -0.863 1.366
H -0.033 -1.981 1.321
H 0.517 0.149 -1.787
H -1.462 1.388 -0.474
H -0.288 2.890 1.100
H 1.801 1.408 1.959
H 2.224 2.732 0.854

19
C=C(C)[C@H]1C=CCOO1 conformer 2, 0.21 kcal/mol
C 0.278 1.261 -1.584
C -0.400 1.184 -0.439
C -0.835 2.394 0.332
C -0.790 -0.138 0.177
C -0.438 -1.359 -0.618
C 0.507 -2.188 -0.183
C 1.293 -1.851 1.046
O 1.145 -0.486 1.387
O -0.287 -0.266 1.509
H 0.532 2.220 -2.012
H 0.602 0.375 -2.111
H -0.539 3.307 -0.178
H -0.396 2.386 1.329
H -1.920 2.403 0.458
H -1.871 -0.130 0.356
H -0.993 -1.555 -1.525
H 0.737 -3.109 -0.701
H 2.364 -1.959 0.868
H 1.012 -2.488 1.890

19
C=C(C)[C@H]1C=CCOO1 conformer 3, 0.75 kcal/mol
C 0.514 0.325 2.145
C 0.964 0.558 0.912
C 2.027 1.571 0.609
C 0.418 -0.169 -0.292
C -0.459 -1.349 0.001
C -1.607 -1.507 -0.654
C -1.986 -0.552 -1.743
O -0.858 0.180 -2.185
O -0.328 0.827 -0.996
H -0.266 -0.396 2.340
H 0.918 0.863 2.991
H 2.877 1.097 0.115
H 1.644 2.332 -0.070
H 2.378 2.055 1.517
H 1.259 -0.478 -0.925
H -0.125 -2.064 0.739
H -2.271 -2.333 -0.440
H -2.782 0.129 -1.429
H -2.316 -1.089 -2.634

19
C=C(C)[C@H]1C=CCOO1 conformer 4, 1.16 kcal/mol
C -0.346 -0.287 2.212
C -0.823 0.202 1.070
C -1.626 1.468 0.996
C -0.617 -0.509 -0.248
C -0.020 0.360 -1.323
C 1.183 0.085 -1.820
C 1.996 -1.023 -1.230
O 1.507 -1.378 0.048
O 0.106 -1.725 -0.146
H -0.526 0.229 3.145
H 0.233 -1.198 2.234
H -1.842 1.842 1.994
H -2.574 1.303 0.478
H -1.090 2.245 0.449
H -1.595 -0.858 -0.601
H -0.612 1.182 -1.701
H 1.603 0.655 -2.637
H 3.018 -0.697 -1.033
H 2.026 -1.898 -1.886

## C#C/C=C(/CN)C1CC1

conformer	shape	energy above the lowest (kcal/mol)
1	C3-C4-C5-N6 -119°; C4-C5-N6-H14 66°; C3-C4-C7-C8 -166°	0.00
2	C3-C4-C5-N6 -121°; C4-C5-N6-H14 54°; C3-C4-C7-C8 -53°	1.00
3	C3-C4-C5-N6 121°; C4-C5-N6-H14 174°; C3-C4-C7-C8 38°	1.16
4	C3-C4-C5-N6 -113°; C4-C5-N6-H14 49°; C3-C4-C7-C8 -168°	1.20
5	C3-C4-C5-N6 6°; C4-C5-N6-H14 72°; C3-C4-C7-C8 34°	1.26

## C1CCN[C@H]2[C@H](CC1)CCC[C@H]1CCCC[C@@H]12

conformer	shape	energy above the lowest (kcal/mol)
1	differs in other angles	0.00
2	differs in other angles	0.51
3	differs in other angles	2.11
4	differs in other angles	3.19
5	differs in other angles	3.48

## C1CCN[C@H]2[C@H](CC1)CCC[C@@H]1CCCC[C@@H]12

conformer	shape	energy above the lowest (kcal/mol)
1	C11 on C12 axial; C5 on C17 equatorial	0.00
2	differs in other angles	1.60
3	C11 on C12 equatorial; C5 on C17 axial	2.55
4	differs in other angles	3.30
5	differs in other angles	3.84